## Calculated bond lengths and angles (isolated molecules, atoms numbered as in the SMILES, hydrogens last)

### CC[C@@H](O)/C=C/[S@@](C)=O

{"bond": "C1-C2", "length_angstrom": 1.522}
{"bond": "C2-C3", "length_angstrom": 1.526}
{"bond": "C3-O4", "length_angstrom": 1.419}
{"bond": "C3-C5", "length_angstrom": 1.493}
{"bond": "C5=C6", "length_angstrom": 1.328}
{"bond": "C6-S7", "length_angstrom": 1.772}
{"bond": "S7-C8", "length_angstrom": 1.799}
{"bond": "S7=O9", "length_angstrom": 1.482}

{"angle": "C1-C2-C3", "value_degrees": 112.9}
{"angle": "C2-C3-O4", "value_degrees": 112.0}
{"angle": "C2-C3-C5", "value_degrees": 110.6}
{"angle": "O4-C3-C5", "value_degrees": 108.4}
{"angle": "C3-C5-C6", "value_degrees": 124.3}
{"angle": "C5-C6-S7", "value_degrees": 118.9}
{"angle": "C6-S7-C8", "value_degrees": 95.8}
{"angle": "C6-S7-O9", "value_degrees": 107.5}
{"angle": "C8-S7-O9", "value_degrees": 106.8}

### CC[C@@H](O)/C=C\[S@](C)=O

{"bond": "C1-C2", "length_angstrom": 1.520}
{"bond": "C2-C3", "length_angstrom": 1.522}
{"bond": "C3-O4", "length_angstrom": 1.411}
{"bond": "C3-C5", "length_angstrom": 1.511}
{"bond": "C5=C6", "length_angstrom": 1.336}
{"bond": "C6-S7", "length_angstrom": 1.777}
{"bond": "S7-C8", "length_angstrom": 1.798}
{"bond": "S7=O9", "length_angstrom": 1.492}

{"angle": "C1-C2-C3", "value_degrees": 112.3}
{"angle": "C2-C3-O4", "value_degrees": 107.7}
{"angle": "C2-C3-C5", "value_degrees": 110.0}
{"angle": "O4-C3-C5", "value_degrees": 112.9}
{"angle": "C3-C5-C6", "value_degrees": 129.1}
{"angle": "C5-C6-S7", "value_degrees": 128.3}
{"angle": "C6-S7-C8", "value_degrees": 97.0}
{"angle": "C6-S7-O9", "value_degrees": 110.4}
{"angle": "C8-S7-O9", "value_degrees": 106.6}